Calculated electron affinities of radicals (gas phase, 298.15 K, ±0.017 eV)

radical,anion,electron affinity (eV)
O=C(Cl)[CH]Cl,O=C(Cl)[CH-]Cl,2.761